Conformers (computed, gas phase, atoms numbered as in the SMILES, hydrogens last, from a machine-learned potential, ±0.1 kcal/mol)

C#C[C@@H](/C=C/C#N)OC=C

conformer	shape	energy above the lowest (kcal/mol)
1	C2-C3-C4-C5 124°; C2-C3-O8-C9 74°; C3-O8-C9-C10 -4°	0.00
2	C2-C3-C4-C5 -5°; C2-C3-O8-C9 74°; C3-O8-C9-C10 -3°	0.14
3	C2-C3-C4-C5 -114°; C2-C3-O8-C9 74°; C3-O8-C9-C10 -3°	0.89
4	C2-C3-C4-C5 115°; C2-C3-O8-C9 156°; C3-O8-C9-C10 8°	1.17
5	C2-C3-C4-C5 -3°; C2-C3-O8-C9 -62°; C3-O8-C9-C10 -166°	1.60

C#C[C@@H](/C=C/C(C)(C)C)OC=C

conformer	shape	energy above the lowest (kcal/mol)
1	C2-C3-C4-C5 -3°; C4-C5-C6-C7 121°; C2-C3-O10-C11 74°; C3-O10-C11-C12 -4°	0.00
2	C2-C3-C4-C5 -120°; C4-C5-C6-C7 2°; C2-C3-O10-C11 74°; C3-O10-C11-C12 -4°	0.06
3	C2-C3-C4-C5 -112°; C4-C5-C6-C7 123°; C2-C3-O10-C11 161°; C3-O10-C11-C12 1°	0.81
4	C2-C3-C4-C5 -1°; C4-C5-C6-C7 -1°; C2-C3-O10-C11 -62°; C3-O10-C11-C12 -176°	0.94